Relaxed molecules: calculated positions (Å); atoms in the order of the SMILES, hydrogens last

atom x y z
C1 -1.791 2.235 -2.635
O2 -1.189 1.493 -1.584
N3 -1.900 0.315 -1.421
C4 -1.430 -0.403 -0.465
C5 -0.298 -0.083 0.387
C6 0.119 -0.928 1.335
S7 1.458 -0.461 2.399
C8 2.559 -1.793 1.892
O9 2.028 0.796 1.872
H10 -1.193 3.136 -2.733
H11 -1.772 1.668 -3.563
H12 -2.818 2.494 -2.380
H13 -1.962 -1.334 -0.314
H14 0.222 0.856 0.250
H15 -0.358 -1.877 1.552
H16 3.472 -1.682 2.471
H17 2.092 -2.752 2.106
H18 2.762 -1.679 0.829

Bonds of each atom but hydrogen, with their lengths:
C1: O2 1.420, H10 1.086, H11 1.088, H12 1.089
O2: C1 1.420, N3 1.386
N3: O2 1.386, C4 1.285
C4: N3 1.285, C5 1.452, H13 1.083
C5: C4 1.452, C6 1.337, H14 1.082
C6: C5 1.337, S7 1.773, H15 1.084
S7: C6 1.773, C8 1.801, O9 1.477
C8: S7 1.801, H16 1.087, H17 1.088, H18 1.088
O9: S7 1.477

Double bonds: N3=C4, C5=C6, S7=O9

SMILES: CO/N=C\C=C\[S@@](C)=O


atom x y z
C1 -3.547 2.334 -0.325
C2 -3.043 1.024 0.261
C3 -1.565 0.793 -0.018
C4 -1.058 -0.515 0.590
C5 0.400 -0.747 0.314
C6 0.807 -1.414 -0.843
C7 2.152 -1.602 -1.128
C8 3.090 -1.110 -0.234
N9 4.515 -1.313 -0.517
O10 5.322 -0.873 0.288
O11 4.809 -1.911 -1.542
C12 2.726 -0.440 0.924
C13 1.376 -0.262 1.187
H14 -3.425 2.348 -1.409
H15 -2.994 3.180 0.081
H16 -4.602 2.488 -0.107
H17 -3.208 1.014 1.341
H18 -3.619 0.190 -0.148
H19 -1.389 0.781 -1.097
H20 -0.979 1.624 0.382
H21 -1.227 -0.497 1.669
H22 -1.642 -1.348 0.190
H23 0.060 -1.798 -1.526
H24 2.480 -2.121 -2.014
H25 3.490 -0.078 1.593
H26 1.073 0.254 2.088

Bonds of each atom but hydrogen, with their lengths:
C1: C2 1.521, H14 1.091, H15 1.089, H16 1.088
C2: C1 1.521, C3 1.522, H17 1.093, H18 1.093
C3: C2 1.522, C4 1.529, H19 1.093, H20 1.093
C4: C3 1.529, C5 1.502, H21 1.092, H22 1.093
C5: C4 1.502, C6 1.396, C13 1.396
C6: C5 1.396, C7 1.388, H23 1.083
C7: C6 1.388, C8 1.386, H24 1.078
C8: C7 1.386, N9 1.467, C12 1.386
N9: C8 1.467, O10 1.222, O11 1.223
O10: N9 1.222
O11: N9 1.223
C12: C8 1.386, C13 1.387, H25 1.078
C13: C5 1.396, C12 1.387, H26 1.082

Double bond: N9=O10
Aromatic bonds: C5:C6, C5:C13, C6:C7, C7:C8, C8:C12, C12:C13

SMILES: CCCCc1ccc([N+](=O)[O-])cc1